Relaxed molecules, calculated positions (Å). Atoms in the order of the SMILES, hydrogens last

# COC[C@@H]1C=C1[N+](=O)[O-]

atom x y z
C1 1.773 -1.477 0.869
O2 0.927 -0.407 0.507
C3 0.577 -0.457 -0.851
C4 -0.409 0.649 -1.131
C5 -0.368 1.944 -0.315
C6 -1.330 1.118 -0.081
N7 -2.441 0.791 0.754
O8 -2.933 -0.319 0.600
O9 -2.809 1.637 1.556
H10 1.280 -2.438 0.703
H11 1.995 -1.367 1.926
H12 2.705 -1.454 0.298
H13 0.117 -1.423 -1.095
H14 1.466 -0.340 -1.484
H15 -0.726 0.705 -2.169
H16 0.178 2.838 -0.083

Bonds of each atom but hydrogen, with their lengths:
C1: O2 1.411, H10 1.093, H11 1.086, H12 1.093
O2: C1 1.411, C3 1.403
C3: O2 1.403, C4 1.508, H13 1.097, H14 1.098
C4: C3 1.508, C5 1.531, C6 1.473, H15 1.087
C5: C4 1.531, C6 1.289, H16 1.073
C6: C4 1.473, C5 1.289, N7 1.428
N7: C6 1.428, O8 1.224, O9 1.222
O8: N7 1.224
O9: N7 1.222

Double bonds: C5=C6, N7=O8

# O=CN[C@@H](C(=O)O)C(F)F

atom x y z
O1 1.743 -0.528 -2.066
C2 1.864 -0.990 -0.950
N3 0.976 -0.777 0.049
C4 -0.243 -0.057 -0.198
C5 -1.230 -0.419 0.894
O6 -0.944 -1.071 1.862
O7 -2.447 0.068 0.647
C8 0.032 1.446 -0.231
F9 -1.039 2.113 -0.708
F10 0.266 1.892 1.030
H11 2.713 -1.617 -0.647
H12 1.072 -1.230 0.943
H13 -0.652 -0.327 -1.172
H14 -3.006 -0.173 1.397
H15 0.897 1.668 -0.850

Bonds of each atom but hydrogen, with their lengths:
O1: C2 1.214
C2: O1 1.214, N3 1.353, H11 1.098
N3: C2 1.353, C4 1.437, H12 1.007
C4: N3 1.437, C5 1.516, C8 1.528, H13 1.090
C5: C4 1.516, O6 1.202, O7 1.334
O6: C5 1.202
O7: C5 1.334, H14 0.966
C8: C4 1.528, F9 1.349, F10 1.358, H15 1.087
F9: C8 1.349
F10: C8 1.358

Double bonds: O1=C2, C5=O6

C4 [C@@H]: H13, C5, C8 clockwise seen from N3

# CC(=O)OCC(=O)CP(C)C

atom x y z
C1 -0.824 -3.605 0.110
C2 -0.822 -2.121 0.292
O3 -0.155 -1.508 1.085
O4 -1.675 -1.524 -0.568
C5 -1.586 -0.112 -0.588
C6 -0.295 0.359 -1.239
O7 0.478 -0.432 -1.731
C8 -0.053 1.836 -1.233
P9 1.077 2.461 0.118
C10 0.212 1.885 1.634
C11 2.431 1.229 0.051
H12 -0.380 -4.076 0.980
H13 -1.833 -3.969 -0.057
H14 -0.229 -3.836 -0.772
H15 -2.427 0.235 -1.188
H16 -1.670 0.305 0.415
H17 -0.986 2.396 -1.141
H18 0.427 2.112 -2.172
H19 -0.758 2.376 1.714
H20 0.809 2.199 2.490
H21 0.089 0.804 1.674
H22 2.079 0.205 0.172
H23 3.131 1.466 0.853
H24 2.958 1.314 -0.897

Bonds of each atom but hydrogen, with their lengths:
C1: C2 1.495, H12 1.084, H13 1.086, H14 1.089
C2: C1 1.495, O3 1.204, O4 1.350
O3: C2 1.204
O4: C2 1.350, C5 1.415
C5: O4 1.415, C6 1.521, H15 1.090, H16 1.089
C6: C5 1.521, O7 1.210, C8 1.497
O7: C6 1.210
C8: C6 1.497, P9 1.869, H17 1.092, H18 1.090
P9: C8 1.869, C10 1.838, C11 1.832
C10: P9 1.838, H19 1.090, H20 1.090, H21 1.089
C11: P9 1.832, H22 1.090, H23 1.091, H24 1.088

Double bonds: C2=O3, C6=O7